**Proton affinities of N#CC(N)(CC(N)=O)C(F)F (calculated, isolated molecules, 298.15 K, ±0.5 kcal/mol)**

ion formed: atom | proton affinity (kcal/mol)
- N#CC([NH3+])(CC(N)=O)C(F)F: N | 211.4
- N#CC(N)(CC(N)=[OH+])C(F)F: O | 210.6